Molecules relaxed and distorted, computed positions (Å). Atoms in the order of the SMILES, hydrogens last

C=C[C@@H]1C(=O)OC[C@H]1C(=O)O

153.0 kJ/mol higher:
19
positions
C 1.646 1.308 -1.257
C 1.501 -0.012 -1.162
C 0.482 -0.702 -0.315
C -0.271 -1.788 -1.071
O 0.143 -2.498 -1.936
O -1.542 -1.860 -0.606
C -1.734 -0.924 0.462
C -0.648 0.139 0.270
C -0.275 0.794 1.572
O 0.149 0.206 2.531
O -0.556 2.024 1.294
H 2.413 1.732 -1.888
H 1.015 2.000 -0.716
H 2.152 -0.676 -1.718
H 0.984 -1.221 0.512
H -2.741 -0.530 0.379
H -1.607 -1.437 1.414
H -0.975 0.889 -0.448
H -0.213 2.453 2.424

Relaxed:
19
positions
C 1.646 1.308 -1.257
C 1.501 -0.012 -1.162
C 0.482 -0.702 -0.315
C -0.271 -1.788 -1.071
O 0.143 -2.498 -1.936
O -1.542 -1.860 -0.606
C -1.734 -0.924 0.462
C -0.648 0.139 0.270
C -0.275 0.794 1.572
O 0.149 0.206 2.531
O -0.477 2.124 1.555
H 2.413 1.732 -1.888
H 1.015 2.000 -0.716
H 2.152 -0.676 -1.718
H 0.984 -1.221 0.512
H -2.741 -0.530 0.379
H -1.607 -1.437 1.414
H -0.975 0.889 -0.448
H -0.213 2.453 2.424

NC/C(=N\O)c1ccc(N)cc1

Relaxed:
23
positions
N -0.422 -3.368 -0.538
C -1.272 -2.231 -0.186
C -0.896 -0.939 -0.874
N -1.155 -0.726 -2.115
O -1.841 -1.816 -2.685
C -0.171 0.129 -0.159
C 0.464 -0.116 1.059
C 1.157 0.885 1.727
C 1.231 2.170 1.194
N 1.963 3.169 1.833
C 0.603 2.422 -0.030
C -0.084 1.422 -0.691
H -0.501 -3.532 -1.534
H 0.549 -3.144 -0.360
H -2.294 -2.479 -0.462
H -1.254 -2.098 0.893
H -1.978 -1.514 -3.585
H 0.431 -1.100 1.506
H 1.645 0.666 2.668
H 2.066 3.044 2.826
H 1.677 4.106 1.607
H 0.654 3.415 -0.459
H -0.570 1.633 -1.632

362.0 kJ/mol higher:
23
positions
N -0.405 -3.417 -0.489
C -1.251 -2.293 -0.097
C -0.928 -0.867 -0.828
N -1.142 -0.639 -2.048
O -1.989 -1.916 -2.690
C -0.161 0.058 -0.188
C 0.541 -0.146 1.111
C 1.115 0.936 1.786
C 1.331 2.139 1.165
N 1.910 3.197 1.830
C 0.757 2.445 -0.066
C -0.106 1.382 -0.684
H -0.606 -3.573 -1.441
H 0.543 -3.085 -0.404
H -2.226 -2.486 -0.462
H -1.127 -1.986 0.887
H -1.888 -1.580 -3.660
H 0.388 -0.902 1.515
H 1.672 0.539 2.662
H 2.036 3.090 2.901
H 1.677 4.166 1.566
H 0.569 3.447 -0.374
H -0.554 1.602 -1.545

C[Si](C)(C)[C@@H](O)/C=C/CF

339.8 kJ/mol higher:
25
positions
C 2.353 0.865 0.194
Si 0.529 1.164 -0.377
C 0.172 3.074 -0.240
C 0.266 0.595 -1.976
C -0.566 0.289 0.943
O -1.784 0.612 0.391
C -0.456 -1.129 1.006
C -1.066 -2.054 0.468
C -0.908 -3.481 0.566
F -1.795 -4.208 1.148
H 3.044 1.439 -0.406
H 2.497 -0.249 0.090
H 2.529 1.161 1.241
H 0.819 3.568 -0.978
H 0.329 3.388 0.678
H -0.874 3.222 -0.683
H 0.947 1.035 -2.833
H 0.388 -0.450 -1.983
H -0.962 0.612 -2.288
H -0.418 0.682 1.834
H -2.592 0.222 0.991
H 0.399 -1.388 1.472
H -2.093 -1.790 -0.066
H -0.698 -3.939 -0.449
H 0.149 -3.625 1.133

Relaxed:
25
positions
C 2.299 0.860 0.221
Si 0.551 1.220 -0.332
C 0.203 3.049 -0.278
C 0.230 0.527 -2.030
C -0.643 0.369 0.885
O -1.955 0.688 0.425
C -0.392 -1.098 0.977
C -1.162 -2.044 0.434
C -0.843 -3.492 0.533
F -1.853 -4.160 1.226
H 3.015 1.385 -0.413
H 2.526 -0.205 0.163
H 2.469 1.187 1.248
H 0.862 3.597 -0.955
H 0.349 3.450 0.726
H -0.827 3.246 -0.572
H 0.871 0.998 -2.777
H 0.414 -0.548 -2.056
H -0.808 0.697 -2.315
H -0.471 0.809 1.877
H -2.588 0.241 0.996
H 0.504 -1.391 1.516
H -2.055 -1.772 -0.115
H -0.782 -3.958 -0.450
H 0.090 -3.656 1.070

C=C/C=C(\CC(=O)O)C(=O)[S@@](C)=O

35.0 kJ/mol higher:
23
positions
C 1.809 -0.204 -3.406
C 1.176 -0.635 -2.343
C 1.166 0.114 -1.107
C 0.607 -0.230 0.069
C -0.111 -1.624 0.271
C -1.470 -1.631 -0.489
O -1.615 -2.128 -1.573
O -2.495 -1.020 0.129
C 0.727 0.746 1.146
O 1.498 1.665 1.197
S -0.327 0.607 2.703
C -0.916 2.302 2.572
O -1.532 -0.267 2.519
H 1.841 -0.746 -4.314
H 2.396 0.731 -3.395
H 0.661 -1.559 -2.421
H 1.654 1.094 -1.135
H -0.238 -1.838 1.236
H 0.511 -2.365 -0.224
H -2.182 -0.696 1.010
H -1.564 2.436 3.462
H -0.070 2.958 2.540
H -1.568 2.349 1.669

Relaxed:
23
positions
C 1.840 -0.196 -3.420
C 1.192 -0.645 -2.335
C 1.181 0.121 -1.110
C 0.592 -0.254 0.052
C -0.109 -1.583 0.219
C -1.456 -1.606 -0.502
O -1.586 -2.105 -1.590
O -2.468 -1.012 0.122
C 0.715 0.726 1.146
O 1.489 1.650 1.187
S -0.334 0.589 2.691
C -0.944 2.273 2.568
O -1.526 -0.293 2.499
H 1.851 -0.760 -4.340
H 2.369 0.748 -3.404
H 0.643 -1.577 -2.372
H 1.688 1.078 -1.125
H -0.247 -1.826 1.269
H 0.501 -2.360 -0.236
H -2.191 -0.712 1.016
H -1.562 2.428 3.448
H -0.097 2.953 2.559
H -1.541 2.361 1.662

C=Cc1cccc(COC)c1

29.5 kJ/mol higher:
23
positions
C -1.849 -2.625 1.642
C -2.060 -2.098 0.433
C -1.193 -1.143 -0.270
C -1.611 -0.626 -1.495
C -0.824 0.287 -2.193
C 0.397 0.688 -1.675
C 0.838 0.179 -0.451
C 2.177 0.606 0.098
O 2.352 2.007 0.118
C 1.454 2.533 1.030
C 0.042 -0.722 0.240
H -2.553 -3.325 2.067
H -0.982 -2.379 2.238
H -2.956 -2.384 -0.107
H -2.564 -0.940 -1.903
H -1.166 0.678 -3.140
H 1.014 1.403 -2.204
H 2.978 0.223 -0.533
H 2.309 0.192 1.105
H 1.733 3.696 1.032
H 0.434 2.518 0.738
H 1.612 2.235 2.040
H 0.391 -1.105 1.190

Relaxed:
23
positions
C -1.849 -2.625 1.642
C -2.060 -2.098 0.433
C -1.193 -1.143 -0.270
C -1.611 -0.626 -1.495
C -0.824 0.287 -2.193
C 0.397 0.688 -1.675
C 0.838 0.179 -0.451
C 2.177 0.606 0.098
O 2.352 2.007 0.118
C 1.480 2.639 1.031
C 0.042 -0.722 0.240
H -2.553 -3.325 2.067
H -0.982 -2.379 2.238
H -2.956 -2.384 -0.107
H -2.564 -0.940 -1.903
H -1.166 0.678 -3.140
H 1.014 1.403 -2.204
H 2.978 0.223 -0.533
H 2.309 0.192 1.105
H 1.733 3.696 1.032
H 0.434 2.518 0.738
H 1.612 2.235 2.040
H 0.391 -1.105 1.190

O=C=C(Cc1ccco1)c1ccc(F)cc1

Relaxed:
25
positions
O -0.469 0.240 3.831
C -0.104 0.286 2.728
C 0.319 0.345 1.478
C 1.567 -0.428 1.131
C 1.283 -1.611 0.270
C 0.148 -2.261 -0.084
C 0.553 -3.338 -0.941
C 1.900 -3.253 -1.038
O 2.367 -2.202 -0.306
C -0.419 1.151 0.490
C 0.030 1.229 -0.830
C -0.649 1.990 -1.775
C -1.785 2.673 -1.390
F -2.449 3.407 -2.299
C -2.264 2.620 -0.092
C -1.578 1.857 0.840
H 2.070 -0.752 2.043
H 2.270 0.232 0.615
H -0.851 -1.998 0.217
H -0.074 -4.069 -1.418
H 2.642 -3.827 -1.560
H 0.911 0.683 -1.137
H -0.307 2.050 -2.798
H -3.158 3.166 0.173
H -1.953 1.815 1.855

499.4 kJ/mol higher:
25
positions
O -0.455 0.325 3.854
C -0.052 0.188 2.809
C 0.339 0.419 1.560
C 1.591 -0.476 1.123
C 1.319 -1.663 0.173
C 0.096 -2.242 -0.045
C 0.559 -3.390 -0.743
C 1.844 -3.174 -1.091
O 2.279 -2.383 -0.193
C -0.448 1.178 0.539
C 0.003 1.187 -0.825
C -0.715 2.064 -1.855
C -1.912 2.814 -1.311
F -2.608 3.372 -2.337
C -2.221 2.583 -0.053
C -1.543 1.798 0.883
H 2.046 -0.707 2.118
H 2.412 0.204 0.598
H -0.854 -2.098 0.237
H -0.114 -3.955 -1.424
H 2.772 -3.886 -1.558
H 0.945 0.676 -1.206
H -0.301 2.049 -2.725
H -3.211 3.227 0.051
H -2.000 1.840 1.879

C#C/C(C[C@@H]1CO1)=N\C

285.3 kJ/mol higher:
18
positions
C 0.815 -1.864 -1.205
C 0.732 -0.904 -0.611
C 0.635 0.458 0.195
C -0.416 1.330 -0.306
C -1.887 0.757 0.119
C -2.552 -0.039 -0.923
O -2.967 1.463 -0.583
N 1.443 0.630 1.035
C 2.426 -0.279 1.486
H 0.927 -2.690 -1.912
H -0.481 1.366 -1.281
H -0.232 2.245 0.379
H -1.860 0.603 1.239
H -3.294 -0.802 -0.440
H -2.193 -0.420 -1.811
H 2.313 -0.546 2.491
H 2.539 -1.091 0.952
H 3.446 0.140 1.524

Relaxed:
18
positions
C 0.847 -1.907 -1.272
C 0.794 -0.896 -0.614
C 0.691 0.336 0.137
C -0.416 1.268 -0.278
C -1.765 0.703 0.079
C -2.533 -0.092 -0.874
O -2.879 1.271 -0.606
N 1.447 0.655 1.113
C 2.500 -0.248 1.530
H 0.905 -2.801 -1.844
H -0.385 1.433 -1.356
H -0.260 2.217 0.231
H -1.936 0.539 1.137
H -3.245 -0.823 -0.514
H -2.118 -0.271 -1.858
H 2.335 -0.503 2.575
H 2.565 -1.164 0.939
H 3.447 0.286 1.476